**Calculated tautomeric equilibria (gas phase, 298.15 K, ±1.9 kJ/mol)**

tautomer A: tautomer B | ΔH (A to B) (kJ/mol) | ΔG (A to B) (kJ/mol)
C=C(O)OCC(O)=NCCl: CC(=O)OCC(=O)NCCl | -176 | -181
C=C(O)OCC(=O)NCCl: CC(=O)OCC(=O)NCCl | -108 | -111
CC(=O)OCC(O)=NCCl: CC(=O)OCC(=O)NCCl | -56 | -60
CC(=O)OC=C(O)NCCl: CC(=O)OCC(=O)NCCl | -94 | -98